# Conformers (computed, gas phase, atoms numbered as in the SMILES, hydrogens last, from a machine-learned potential, ±0.1 kcal/mol)

## N=C(CCC(=O)O)c1ccccc1

conformer: shape | relative energy (kcal/mol)
1: N1-C2-C3-C4 -14°; C2-C3-C4-C5 82°; C3-C4-C5-O6 110°; C4-C5-O7-H19 5°; N1-C2-C8-C9 -149°; hydrogen bond O7-H···N1 1.79 Å | 0.00
2: N1-C2-C3-C4 -32°; C2-C3-C4-C5 -69°; C3-C4-C5-O6 -8°; C4-C5-O7-H19 180°; N1-C2-C8-C9 133° | 0.04
3: N1-C2-C3-C4 -1°; C2-C3-C4-C5 69°; C3-C4-C5-O6 26°; C4-C5-O7-H19 -179°; N1-C2-C8-C9 -149° | 0.18
4: N1-C2-C3-C4 10°; C2-C3-C4-C5 68°; C3-C4-C5-O6 18°; C4-C5-O7-H19 -178°; N1-C2-C8-C9 -30° | 0.24
5: N1-C2-C3-C4 9°; C2-C3-C4-C5 -79°; C3-C4-C5-O6 -108°; C4-C5-O7-H19 -6°; N1-C2-C8-C9 -144°; hydrogen bond O7-H···N1 1.80 Å | 0.24

## N=C(CCCO)C(F)(F)F

1: N1-C2-C3-C4 11°; C2-C3-C4-C5 -87°; C3-C4-C5-O6 52°; C4-C5-O6-H18 32°; N1-C2-C7-F8 124°; hydrogen bond O6-H···N1 2.07 Å | 0.00
2: N1-C2-C3-C4 -10°; C2-C3-C4-C5 -72°; C3-C4-C5-O6 -59°; C4-C5-O6-H18 176°; N1-C2-C7-F8 -124° | 0.41
3: N1-C2-C3-C4 0°; C2-C3-C4-C5 179°; C3-C4-C5-O6 -60°; C4-C5-O6-H18 -69°; N1-C2-C7-F8 -119° | 0.82
4: N1-C2-C3-C4 -87°; C2-C3-C4-C5 55°; C3-C4-C5-O6 52°; C4-C5-O6-H18 172°; N1-C2-C7-F8 124° | 1.41
5: N1-C2-C3-C4 84°; C2-C3-C4-C5 -72°; C3-C4-C5-O6 -66°; C4-C5-O6-H18 162°; N1-C2-C7-F8 -125° | 1.66

## N=C(CCCO)CC(=O)O

1: N1-C2-C3-C4 89°; C2-C3-C4-C5 58°; C3-C4-C5-O6 58°; C4-C5-O6-H18 -177°; N1-C2-C7-C8 -42°; hydrogen bond O10-H···N1 1.78 Å | 0.00
2: N1-C2-C3-C4 26°; C2-C3-C4-C5 65°; C3-C4-C5-O6 57°; C4-C5-O6-H18 -85°; N1-C2-C7-C8 -107°; hydrogen bond O6-H···O9 2.05 Å | 0.19
3: N1-C2-C3-C4 74°; C2-C3-C4-C5 -50°; C3-C4-C5-O6 -49°; C4-C5-O6-H18 79°; N1-C2-C7-C8 -119°; hydrogen bond O6-H···N1 2.07 Å | 1.23
4: N1-C2-C3-C4 -7°; C2-C3-C4-C5 67°; C3-C4-C5-O6 -92°; C4-C5-O6-H18 45°; N1-C2-C7-C8 -109°; hydrogen bond O6-H···N1 1.90 Å | 1.31
5: N1-C2-C3-C4 -89°; C2-C3-C4-C5 79°; C3-C4-C5-O6 -69°; C4-C5-O6-H18 63°; N1-C2-C7-C8 -111°; hydrogen bond O6-H···N1 2.05 Å | 2.03

## N=C(CCCO)c1ccccc1

1: N1-C2-C3-C4 -95°; C2-C3-C4-C5 52°; C3-C4-C5-O6 49°; C4-C5-O6-H20 -75°; N1-C2-C7-C8 -146°; hydrogen bond O6-H···N1 2.14 Å | 0.00
2: N1-C2-C3-C4 -3°; C2-C3-C4-C5 85°; C3-C4-C5-O6 -55°; C4-C5-O6-H20 -26°; N1-C2-C7-C8 -35°; hydrogen bond O6-H···N1 2.01 Å | 0.99
3: N1-C2-C3-C4 -76°; C2-C3-C4-C5 83°; C3-C4-C5-O6 -72°; C4-C5-O6-H20 55°; N1-C2-C7-C8 148°; hydrogen bond O6-H···N1 1.94 Å | 1.44
4: N1-C2-C3-C4 -43°; C2-C3-C4-C5 -64°; C3-C4-C5-O6 -56°; C4-C5-O6-H20 -175°; N1-C2-C7-C8 -41° | 2.20
5: N1-C2-C3-C4 73°; C2-C3-C4-C5 68°; C3-C4-C5-O6 65°; C4-C5-O6-H20 -178°; N1-C2-C7-C8 -167° | 2.33

## N=C(CCCl)C(F)(F)F

1: N1-C2-C3-C4 0°; C2-C3-C4-Cl5 -180°; N1-C2-C6-F7 -1° | 0.00
2: N1-C2-C3-C4 -22°; C2-C3-C4-Cl5 -72°; N1-C2-C6-F7 -125° | 0.62
3: N1-C2-C3-C4 -82°; C2-C3-C4-Cl5 178°; N1-C2-C6-F7 3° | 1.32
4: N1-C2-C3-C4 124°; C2-C3-C4-Cl5 -62°; N1-C2-C6-F7 -108° | 1.81

## N=C(CCCl)C(N)=O

1: N1-C2-C3-C4 -105°; C2-C3-C4-Cl5 64°; N1-C2-C6-N7 0°; C2-C6-N7-H14 179° | 0.00
2: N1-C2-C3-C4 -6°; C2-C3-C4-Cl5 70°; N1-C2-C6-N7 -2°; C2-C6-N7-H14 180° | 0.86
3: N1-C2-C3-C4 -108°; C2-C3-C4-Cl5 177°; N1-C2-C6-N7 -2°; C2-C6-N7-H14 179° | 1.13
4: N1-C2-C3-C4 0°; C2-C3-C4-Cl5 180°; N1-C2-C6-N7 -180°; C2-C6-N7-H14 -1°; hydrogen bond N1-H···O8 2.21 Å | 3.16
5: N1-C2-C3-C4 -73°; C2-C3-C4-Cl5 -69°; N1-C2-C6-N7 166°; C2-C6-N7-H14 -171°; hydrogen bond N1-H···O8 2.24 Å | 3.63